Enthalpies of homolysis, computed (gas phase, 298.15 K, from a machine-learned potential, ±0.4 kcal/mol):

**CSc1cc([N+](=O)[O-])[nH]n1**

| bond | radicals formed | enthalpy of homolysis (kcal/mol) |
| --- | --- | --- |
| C-S | [CH3] + O=[N+]([O-])c1cc([S])n[nH]1 | 70.2 |
| C-N | CSc1c[c][nH]n1 + O=[N+][O-] | 75.8 |
| C-S | C[S] + O=[N+]([O-])c1c[c]n[nH]1 | 92.2 |
| C-H | [CH2]Sc1cc([N+](=O)[O-])[nH]n1 + [H] | 95.5 |
| N-H | CSC1=N[N]C([N+](=O)[O-])=C1 + [H] | 98.1 |
| C-H | CSc1[c]c([N+](=O)[O-])[nH]n1 + [H] | 123.0 |

**CSc1cc[nH]n1**

| bond | radicals formed | enthalpy of homolysis (kcal/mol) |
| --- | --- | --- |
| C-S | [CH3] + [S]c1cc[nH]n1 | 68.4 |
| C-S | C[S] + [c]1cc[nH]n1 | 91.4 |
| C-H | [CH2]Sc1cc[nH]n1 + [H] | 94.8 |
| N-H | CSC1=N[N]C=C1 + [H] | 97.0 |
| C-H | CSc1c[c][nH]n1 + [H] | 119.3 |
| C-H | CSc1[c]c[nH]n1 + [H] | 121.3 |

**CSc1ccn[nH]1**

| bond | radicals formed | enthalpy of homolysis (kcal/mol) |
| --- | --- | --- |
| C-S | [CH3] + [S]c1ccn[nH]1 | 61.8 |
| C-S | C[S] + [c]1ccn[nH]1 | 92.0 |
| C-H | [CH2]Sc1ccn[nH]1 + [H] | 94.6 |
| N-H | CSC1=CC=N[N]1 + [H] | 97.3 |
| C-H | CSc1c[c]n[nH]1 + [H] | 116.0 |
| C-H | CSc1[c]cn[nH]1 + [H] | 120.6 |